Conformers (calculated, isolated molecules, atoms numbered as in the SMILES, hydrogens last, machine-learned potential, ±0.1 kcal/mol)

COC(=O)[C@@H]1CNC[C@@]2(COc3ccc(C(C)C)s3)NCC[C@H]12

| conformer | shape | energy above the lowest (kcal/mol) |
| --- | --- | --- |
| 1 | C1-O2-C3-O4 -1°; O2-C3-C5-C6 -47°; C8-C9-C10-O11 71°; C9-C10-O11-C12 178°; C10-O11-C12-C13 2°; C3 on C5 axial; C10 on C9 axial; N20 on C9 equatorial; C22 on C23 equatorial | 0.00 |
| 2 | C1-O2-C3-O4 -1°; O2-C3-C5-C6 -47°; C8-C9-C10-O11 71°; C9-C10-O11-C12 -177°; C10-O11-C12-C13 -1°; C3 on C5 axial; C10 on C9 axial; N20 on C9 equatorial; C22 on C23 equatorial | 0.22 |
| 3 | C1-O2-C3-O4 0°; O2-C3-C5-C6 177°; C8-C9-C10-O11 176°; C9-C10-O11-C12 161°; C10-O11-C12-C13 8°; C3 on C5 axial; C10 on C9 axial; N20 on C9 equatorial; C22 on C23 equatorial | 1.15 |
| 4 | C1-O2-C3-O4 1°; O2-C3-C5-C6 157°; C8-C9-C10-O11 71°; C9-C10-O11-C12 176°; C10-O11-C12-C13 2°; C3 on C5 axial; C10 on C9 axial; N20 on C9 equatorial; C22 on C23 equatorial | 1.32 |
| 5 | C1-O2-C3-O4 0°; O2-C3-C5-C6 180°; C8-C9-C10-O11 -179°; C9-C10-O11-C12 163°; C10-O11-C12-C13 4°; C3 on C5 axial; C10 on C9 axial; N20 on C9 equatorial; C22 on C23 equatorial | 2.30 |

COC(=O)[C@@H]1CNC[C@]2(COc3ccc(C(C)C)s3)NCC[C@@H]12

| conformer | shape | energy above the lowest (kcal/mol) |
| --- | --- | --- |
| 1 | C1-O2-C3-O4 -1°; O2-C3-C5-C6 -92°; C8-C9-C10-O11 -67°; C9-C10-O11-C12 -179°; C10-O11-C12-C13 2°; C3 on C5 equatorial; C10 on C9 axial; N20 on C9 equatorial; C22 on C23 equatorial | 0.00 |
| 2 | C1-O2-C3-O4 -1°; O2-C3-C5-C6 -83°; C8-C9-C10-O11 61°; C9-C10-O11-C12 179°; C10-O11-C12-C13 1°; C3 on C5 equatorial; C10 on C9 axial; N20 on C9 equatorial; C22 on C23 equatorial | 0.47 |
| 3 | C1-O2-C3-O4 -1°; O2-C3-C5-C6 -84°; C8-C9-C10-O11 57°; C9-C10-O11-C12 179°; C10-O11-C12-C13 4°; C3 on C5 equatorial; C10 on C9 axial; N20 on C9 equatorial; C22 on C23 equatorial | 1.18 |
| 4 | C1-O2-C3-O4 0°; O2-C3-C5-C6 -91°; C8-C9-C10-O11 180°; C9-C10-O11-C12 177°; C10-O11-C12-C13 2°; C3 on C5 equatorial; C10 on C9 axial; N20 on C9 equatorial; C22 on C23 equatorial | 1.88 |

COC(=O)[C@@H]1CNC[C@]2(COc3ccc(C(C)C)s3)NCC[C@H]12

| conformer | shape | energy above the lowest (kcal/mol) |
| --- | --- | --- |
| 1 | C1-O2-C3-O4 1°; O2-C3-C5-C6 -165°; C8-C9-C10-O11 66°; C9-C10-O11-C12 107°; C10-O11-C12-C13 17° | 0.00 |
| 2 | C1-O2-C3-O4 1°; O2-C3-C5-C6 -167°; C8-C9-C10-O11 -50°; C9-C10-O11-C12 -179°; C10-O11-C12-C13 -3° | 0.64 |
| 3 | C1-O2-C3-O4 1°; O2-C3-C5-C6 -162°; C8-C9-C10-O11 -61°; C9-C10-O11-C12 -180°; C10-O11-C12-C13 102° | 0.89 |
| 4 | C1-O2-C3-O4 0°; O2-C3-C5-C6 -47°; C8-C9-C10-O11 -63°; C9-C10-O11-C12 88°; C10-O11-C12-C13 -146° | 1.37 |
| 5 | C1-O2-C3-O4 1°; O2-C3-C5-C6 -157°; C8-C9-C10-O11 -64°; C9-C10-O11-C12 102°; C10-O11-C12-C13 0° | 1.49 |

C=C/C=C\CO[C@@H](C=C)S(C)(=O)=O

| conformer | shape | energy above the lowest (kcal/mol) |
| --- | --- | --- |
| 1 | C1-C2-C3-C4 179°; C3-C4-C5-O6 -90°; C4-C5-O6-C7 175°; C5-O6-C7-C8 147°; O6-C7-C8-C9 -2° | 0.00 |
| 2 | C1-C2-C3-C4 -179°; C3-C4-C5-O6 -97°; C4-C5-O6-C7 174°; C5-O6-C7-C8 148°; O6-C7-C8-C9 -1° | 0.01 |
| 3 | C1-C2-C3-C4 179°; C3-C4-C5-O6 111°; C4-C5-O6-C7 131°; C5-O6-C7-C8 153°; O6-C7-C8-C9 -2° | 1.63 |
| 4 | C1-C2-C3-C4 179°; C3-C4-C5-O6 -111°; C4-C5-O6-C7 73°; C5-O6-C7-C8 77°; O6-C7-C8-C9 -134° | 2.45 |
| 5 | C1-C2-C3-C4 42°; C3-C4-C5-O6 134°; C4-C5-O6-C7 -70°; C5-O6-C7-C8 147°; O6-C7-C8-C9 -2° | 2.63 |

C[C@@H](OC1CCC1)S(N)(=O)=O

| conformer | shape | energy above the lowest (kcal/mol) |
| --- | --- | --- |
| 1 | C1-C2-O3-C4 -158°; C2-O3-C4-C5 139°; C1-C2-S8-N9 -61°; C2-S8-N9-H23 -107° | 0.00 |
| 2 | C1-C2-O3-C4 -153°; C2-O3-C4-C5 66°; C1-C2-S8-N9 67°; C2-S8-N9-H23 -117° | 0.82 |
| 3 | C1-C2-O3-C4 -146°; C2-O3-C4-C5 171°; C1-C2-S8-N9 -66°; C2-S8-N9-H23 -59° | 0.92 |
| 4 | C1-C2-O3-C4 -146°; C2-O3-C4-C5 172°; C1-C2-S8-N9 -60°; C2-S8-N9-H23 126° | 1.05 |

COC(=O)[C@@H]1CNC[C@@H](S(N)(=O)=O)[C@@H]1NC[C@@H]1C[C@H]1C=O

| conformer | shape | energy above the lowest (kcal/mol) |
| --- | --- | --- |
| 1 | C1-O2-C3-O4 0°; O2-C3-C5-C6 -65°; C8-C9-S10-N11 -164°; C9-S10-N11-H32 -47°; C9-C14-N15-C16 155°; C3 on C5 axial; S10 on C9 equatorial; N15 on C14 equatorial; hydrogen bond N11-H···N15 2.12 Å; hydrogen bond N15-H···O4 2.25 Å | 0.00 |
| 2 | C1-O2-C3-O4 -1°; O2-C3-C5-C6 -10°; C8-C9-S10-N11 -66°; C9-S10-N11-H32 122°; C9-C14-N15-C16 86°; C3 on C5 equatorial; S10 on C9 axial; N15 on C14 axial | 4.58 |
| 3 | C1-O2-C3-O4 -2°; O2-C3-C5-C6 0°; C8-C9-S10-N11 -64°; C9-S10-N11-H32 121°; C9-C14-N15-C16 78°; C3 on C5 equatorial; S10 on C9 axial; N15 on C14 axial | 4.80 |
| 4 | C1-O2-C3-O4 -1°; O2-C3-C5-C6 93°; C8-C9-S10-N11 -77°; C9-S10-N11-H32 -92°; C9-C14-N15-C16 -70°; C3 on C5 axial; S10 on C9 equatorial; N15 on C14 equatorial; hydrogen bond N11-H···O21 2.11 Å; hydrogen bond N15-H···O12 2.17 Å | 5.53 |